## Electron affinities of radicals (computed, gas phase, 298.15 K, ±0.6 kcal/mol)

radical	anion	electron affinity (kcal/mol)
CN(C)CC(C)(C)N1CC2NCNC(N[NH])CC2C(NO)(NO)C1	CN(C)CC(C)(C)N1CC2NCNC(N[NH-])CC2C(NO)(NO)C1	6.4
CN(C)CC(C)(C)N1CC2NCNC([N]N)CC2C(NO)(NO)C1	CN(C)CC(C)(C)N1CC2NCNC([N-]N)CC2C(NO)(NO)C1	6.5
C[N]C1CCCC(OC)C1	C[N-]C1CCCC(OC)C1	20.4
CN(C)CC(C)(C)N1CC2NCNC(NN)CC2C(N[O])(NO)C1	CN(C)CC(C)(C)N1CC2NCNC(NN)CC2C(N[O-])(NO)C1	24.1
CN(C)CC(C)(C)N1CC2NCNC(NN)CC2C([N]O)(NO)C1	CN(C)CC(C)(C)N1CC2NCNC(NN)CC2C([N-]O)(NO)C1	32.9
CN(C)CC(C)(C)N1CC2NC[N]C(NN)CC2C(NO)(NO)C1	CN(C)CC(C)(C)N1CC2NC[N-]C(NN)CC2C(NO)(NO)C1	32.9
CN(C)CC(C)(C)N1CC2[N]CNC(NN)CC2C(NO)(NO)C1	CN(C)CC(C)(C)N1CC2[N-]CNC(NN)CC2C(NO)(NO)C1	39.4
COC(C[O])CC(C)=O	COC(C[O-])CC(C)=O	52.2
[CH2]S(=O)(=O)c1ccc2nc(C3CC3)[nH]c2c1	[CH2-]S(=O)(=O)c1ccc2nc(C3CC3)[nH]c2c1	52.6
COC([CH]C(C)=O)CO	COC([CH-]C(C)=O)CO	53.6
[CH2]C(=O)CC(CO)OC	[CH2-]C(=O)CC(CO)OC	56.0
CSCC([O])(O)C(C)(C)C	CSCC([O-])(O)C(C)(C)C	62.3
CS(=O)(=O)c1ccc2c(c1)[N]C(C1CC1)=N2	CS(=O)(=O)c1ccc2nc(C3CC3)[n-]c2c1	85.1